Computed enthalpies of isomers (isolated molecules, 298.15 K):

**C12H14FN5OS (±1.3 kJ/mol)**

isomer,ΔH relative to the lowest isomer listed (kJ/mol)
O=C(NC#Cc1n[nH]nc1F)[C@]12CCCN[C@@H]1CCS2,4
O=C(NC#Cc1n[nH]nc1F)[C@]12CCCN[C@H]1CCS2,0

**C13H13FN2O2 (±3 kJ/mol)**

isomer,ΔH relative to the lowest isomer listed (kJ/mol)
N[C@H](C(=O)NCc1ccco1)c1ccc(F)cc1,39
COC(=O)c1ccc(F)c2cnc(N(C)C)cc12,0

**C3H4O3 (±1.2 kJ/mol)**

isomer,ΔH relative to the lowest isomer listed (kJ/mol)
[O-]/[O+]=C\[C@H]1CO1,586
CC(=O)/C=[O+]/[O-],471
O=C/C=C/OO,372
C=CC(=O)OO,297
COC(=O)C=O,84
O=CCOC=O,78
O=CCC(=O)O,15
CC(=O)OC=O,0

**C6H8F2O3S (±0.9 kJ/mol)**

isomer,ΔH relative to the lowest isomer listed (kJ/mol)
C[S@](=O)COC(=O)/C=C\C(F)F,6
C[S@](=O)COC(=O)/C=C/C(F)F,0

**C15H26N2O2S (±1.3 kJ/mol)**

isomer,ΔH relative to the lowest isomer listed (kJ/mol)
O=C(N[C@H]1CSCC[C@H]2NCCC[C@@H]21)[C@@H]1CCCCO1,19
O=C(N[C@H]1CSCC[C@@H]2NCCC[C@H]21)[C@H]1CCCCO1,14
O=C(N[C@H]1CSCC[C@@H]2NCCC[C@H]21)[C@@H]1CCCCO1,5
O=C(N[C@H]1CSCC[C@H]2NCCC[C@H]21)[C@@H]1CCCCO1,0

**C5H7BF2O3 (±0.9 kJ/mol)**

isomer,ΔH relative to the lowest isomer listed (kJ/mol)
O=C[C@H](/C=C/B(O)O)C(F)F,5
O=C[C@H](/C=C\B(O)O)C(F)F,0

**C14H18F3NO3 (±1.3 kJ/mol)**

isomer,ΔH relative to the lowest isomer listed (kJ/mol)
CCOc1ccncc1[C@H](O)[C@@H]1CCO[C@@H](C(F)(F)F)C1,11
CCOc1ccncc1[C@H](O)[C@H]1CCO[C@H](C(F)(F)F)C1,9
CCOc1ccncc1[C@H](O)[C@@H]1CCO[C@H](C(F)(F)F)C1,5
CCOc1ccncc1[C@H](O)[C@H]1CCO[C@@H](C(F)(F)F)C1,0

**C8H12ClNO2 (±0.9 kJ/mol)**

isomer,ΔH relative to the lowest isomer listed (kJ/mol)
C=C[C@H](CCl)N/C=C/C(=O)OC,15
C=C[C@H](CCl)N/C=C\C(=O)OC,0